Computed reaction enthalpies from bond strengths (gas phase, 298.15 K, bond dissociation enthalpies in kJ/mol, ±2 kJ/mol)

COC(=O)c1ccc([N+](=O)[O-])o1 + chlorine, ClCl → hydrogen chloride, Cl + O=C(OCCl)c1ccc([N+](=O)[O-])o1; broken H-C in COC(=O)c1ccc([N+](=O)[O-])o1 417, Cl-Cl in chlorine, ClCl 242; formed H-Cl in hydrogen chloride, Cl 431, C-Cl in O=C(OCCl)c1ccc([N+](=O)[O-])o1 342; ΔH 659 - 773 = -114 kJ/mol

N#Cc1ccc(CP(=O)(O)O)cc1 + hydrogen fluoride, F → O=P(O)(O)CF + benzonitrile, N#Cc1ccccc1; broken C-C in N#Cc1ccc(CP(=O)(O)O)cc1 436, F-H in hydrogen fluoride, F 570; formed C-F in O=P(O)(O)CF 439, C-H in benzonitrile, N#Cc1ccccc1 473; ΔH 1006 - 912 = 94 kJ/mol